**Electron affinities of radicals, computed (gas phase, 298.15 K, ±2 kJ/mol)**

radical: anion, electron affinity (kJ/mol)
COC(=O)c1cc(C[NH])ccn1: COC(=O)c1cc(C[NH-])ccn1, 133.2
COC(=O)c1cc(C[O])ccn1: COC(=O)c1cc(C[O-])ccn1, 247.0
COC(=O)c1cc([NH])ccn1: COC(=O)c1cc([NH-])ccn1, 243.2
[CH2]C(=O)Oc1ccnc(C(=O)OC)c1: [CH2-]C(=O)Oc1ccnc(C(=O)OC)c1, 251.3
COC(=O)c1cc([S])ccn1: COC(=O)c1cc([S-])ccn1, 294.5